## Computed bond strengths (isolated molecules, 298.15 K, ±0.4 kcal/mol)

### C=CCB(O)O

| bond | radicals formed | bond dissociation enthalpy (kcal/mol) |
| --- | --- | --- |
| B-O | C=CC[B]O + hydroxyl radical, [OH] | 150.3 |
| O-H | C=CCB([O])O + hydrogen atom, [H] | 115.8 |
| C-H | [CH]=CCB(O)O + hydrogen atom, [H] | 111.1 |
| C-H | C=[C]CB(O)O + hydrogen atom, [H] | 106.9 |
| C-C | vinyl radical, [CH]=C + [CH2]B(O)O | 97.3 |
| C-B | allyl radical, [CH2]C=C + O[B]O | 90.1 |
| C-H | C=C[CH]B(O)O + hydrogen atom, [H] | 83.6 |

### C=CCC#CC

| bond | radicals formed | bond dissociation enthalpy (kcal/mol) |
| --- | --- | --- |
| C-C | [C]#CCC=C + methyl radical, [CH3] | 125.4 |
| C-H | [CH]=CCC#CC + hydrogen atom, [H] | 112.0 |
| C-C | allyl radical, [CH2]C=C + [C]#CC | 109.4 |
| C-H | C=[C]CC#CC + hydrogen atom, [H] | 109.0 |
| C-H | [CH2]C#CCC=C + hydrogen atom, [H] | 90.9 |
| C-C | vinyl radical, [CH]=C + [CH2]C#CC | 88.8 |
| C-H | C=C[CH]C#CC + hydrogen atom, [H] | 78.4 |

### C=CCC(C)(C)C

| bond | radicals formed | bond dissociation enthalpy (kcal/mol) |
| --- | --- | --- |
| C-H | [CH]=CCC(C)(C)C + hydrogen atom, [H] | 111.1 |
| C-H | C=[C]CC(C)(C)C + hydrogen atom, [H] | 107.0 |
| C-H | [CH2]C(C)(C)CC=C + hydrogen atom, [H] | 102.1 |
| C-C | vinyl radical, [CH]=C + [CH2]C(C)(C)C | 100.7 |
| C-C | C=CC[C](C)C + methyl radical, [CH3] | 87.4 |
| C-H | C=C[CH]C(C)(C)C + hydrogen atom, [H] | 85.7 |
| C-C | allyl radical, [CH2]C=C + tert-butyl radical, C[C](C)C | 72.1 |